**Reaction energies (computed, gas phase, 298.15 K, ±0.6 kcal/mol)**

reaction: heat of reaction (kcal/mol) | Gibbs energy of reaction (kcal/mol)
- CC(=O)C=C=CN(C)C + NO = CC(C=C=CN(C)C)=NO + O: -11.5 | -9.6
- CC(=O)C=C=CN(C)C + [H][H] = CC(O)C=C=CN(C)C: -11.5 | -2.7
- CC(=O)C=C=CN(C)C + CN = CN=C(C)C=C=CN(C)C + O: -0.9 | 0.4
- CC(=O)C=C=CN(C)C + O = CN(C)C=C=CC(C)(O)O: -2.0 | 10.1
- CC(=O)C=C=CN(C)C + CO = COC(C)(O)C=C=CN(C)C: -6.2 | 7.4
- CC(=O)C=C=CN(C)C + Cl = CC(=O)C=C(Cl)CN(C)C: -19.5 | -7.6
- CC(=O)C=C=CN(C)C + [H][H] = CC(=O)CC=CN(C)C: -39.0 | -29.8
- CC(=O)C=C=CN(C)C + ClCl = CC(=O)C=C=CN(C)CCl + Cl: -33.1 | -32.2
- CC(=O)NC=C=CC=O + C#N = CC(=O)NC=C=CC(O)C#N: -11.2 | 0.9
- CC(=O)NC=C=CC=O + Br = CC(=O)NCC(Br)=CC=O: -25.1 | -13.7
- CC(=O)NC=C=CC=O + O = CC(=O)NC=C=CC(O)O: -4.1 | 8.3
- CC(=O)NC=C=CC=O + O = CC(=O)NC=C(O)CC=O: -27.6 | -15.4
- CC(=O)NC=C=CC=O + O = CC(=O)O + NC=C=CC=O: 3.4 | 2.2
- CC(=O)NC=C=CC=O + [H][H] = CC(=O)NC=C=CCO: -15.4 | -5.7
- CC(=O)NC=C=CC=O + C=CC=C = CC(=O)NC1CC=CCC1=CC=O: -51.3 | -36.2
- CC(=O)NC=C=CC=O + ClCl = O=CC=C=CNC(=O)CCl + Cl: -26.2 | -25.1
- CC(=O)NC=C=CCO = CC(=O)NC=C=CC=O + [H][H]: 15.4 | 5.7
- CC(=O)NC=C=CCO + ClCl = CC(=O)NC=C=CC(O)Cl + Cl: -31.6 | -32.1
- CC(=O)NC=C=CCO + ClCl = O=C(CCl)NC=C=CCO + Cl: -25.9 | -24.9
- CC(=O)NC=C=CCO + Br = CC(=O)NC(Br)C=CCO: -26.8 | -16.7
- CC(=O)NC=C=CCO + O = CC(=O)O + NC=C=CCO: 4.6 | 2.0
- CC(=O)NC=C=CCO + Cl = CC(=O)NCC(Cl)=CCO: -27.9 | -16.5
- CC(=O)NC=C=CCO + C=CC=C = CC(=O)NC1CC=CCC1=CCO: -49.7 | -35.8
- CC(=O)NC=C=CCO + [H][H] = CC(=O)NC=CCCO: -43.7 | -35.4
- CC(=O)OC=C=CCl + Br = CC(=O)OCC(Br)=CCl: -30.7 | -19.1
- CC(=O)OC=C=CCl + Cl = CC(=O)OC=CC(Cl)Cl: -28.3 | -17.0
- CC(=O)OC=C=CCl + C=CC=C = CC(=O)OC1CC=CCC1=CCl: -59.7 | -44.4
- CC(=O)OC=C=CCl + BrBr = CC(=O)OC=C(Br)C(Cl)Br: -38.1 | -25.9
- CC(=O)OC=C=CCl + ClCl = O=C(CCl)OC=C=CCl + Cl: -22.2 | -21.3
- CC(=O)OC=C=CCl + [H][H] = CC(=O)OC=CCCl: -46.0 | -37.1
- CC(=O)OC=C=CCl + Br = CC(=O)OC(Br)C=CCl: -31.6 | -20.1
- CC(=O)OC=C=CCl + Cl = CC(=O)OC=C(Cl)CCl: -29.8 | -18.7
- CC(C)(C)C=C=CBr + Br = CC(C)(C)C(Br)C=CBr: -28.3 | -16.6
- CC(C)(C)C=C=CBr + O = CC(C)(C)C=CC(O)Br: -24.3 | -12.4
- CC(C)(C)C=C=CBr + BrBr = CC(C)(C)C(Br)C(Br)=CBr: -35.5 | -23.0
- CC(C)(C)C=C=CBr + C = C=C=CBr + CC(C)(C)C: 5.2 | 4.9
- CC(C)(C)C=C=CBr + [H][H] = CC(C)(C)C=CCBr: -42.0 | -32.9
- CC(C)(C)C=C=CBr + ClCl = CC(C)(C=C=CBr)CCl + Cl: -28.1 | -27.4
- CC(C)(C)C=C=CBr + O = CC(C)(C)C=C(O)CBr: -26.0 | -14.1
- CC(C)(C)C=C=CBr + Br = CC(C)(C)CC(Br)=CBr: -26.4 | -14.5
- CC=C=CC + Cl = CC=C(Cl)CC: -27.5 | -17.1
- CC=C=CC + C=CC=C = CC=C1CC=CCC1C: -50.1 | -35.5
- CC=C=CC + BrBr = CC=C(Br)C(C)Br: -40.1 | -28.9
- CC=C=CC + C = C=C=CC + CC: 4.1 | 3.3
- CC=C=CC + Br = CC=C(Br)CC: -28.6 | -18.2
- CC=C=CC + Cl = CC=CC(C)Cl: -26.8 | -16.2
- CC=C=CC + ClCl = CC=C=CCCl + Cl: -27.7 | -27.7
- CC=C=CC + O = CC=CC(C)O: -21.9 | -10.7